Enthalpies of isomers, computed (gas phase, 298.15 K)

C4H6F2O (±0.7 kJ/mol):

isomer,relative enthalpy (kJ/mol)
O[C@H]1C[C@H]1C(F)F,0
O[C@H]1C[C@@H]1C(F)F,0

C7H11BO3 (±0.9 kJ/mol):

isomer,relative enthalpy (kJ/mol)
CO[C@@H]1C=C[C@H](B(O)O)C=C1,0
CO[C@@H]1C=C[C@@H](B(O)O)C=C1,14

C7H15NO4 (±2 kJ/mol):

isomer,relative enthalpy (kJ/mol)
COC(CCO)(CC(N)=O)OC,0
COCCC(OC)(OC)C(N)=O,54
COCCOC(=O)OCN(C)C,57
CC(C)(C)COCOC[N+](=O)[O-],283

C13H20O2 (±1 kJ/mol):

isomer,relative enthalpy (kJ/mol)
C=C[C@H](CC(C)=O)OC/C=C/C1CCC1,0
C=C[C@H](CC(C)=O)OC/C=C\C1CCC1,2